**Calculated conformers (gas phase, atoms numbered as in the SMILES, hydrogens last, machine-learned potential, ±0.1 kcal/mol)**

**C=C[C@@H](Br)N/C=C/[S@](C)=O**

conformer	shape	relative energy (kcal/mol)
1	C1-C2-C3-Br4 110°; C2-C3-N5-C6 172°; C3-N5-C6-C7 -3°; C6-C7-S8-C9 117°	0.00
2	C1-C2-C3-Br4 -134°; C2-C3-N5-C6 167°; C3-N5-C6-C7 155°; C6-C7-S8-C9 116°	0.48
3	C1-C2-C3-Br4 -6°; C2-C3-N5-C6 166°; C3-N5-C6-C7 -5°; C6-C7-S8-C9 117°	0.70
4	C1-C2-C3-Br4 -139°; C2-C3-N5-C6 -67°; C3-N5-C6-C7 11°; C6-C7-S8-C9 116°	1.29
5	C1-C2-C3-Br4 109°; C2-C3-N5-C6 82°; C3-N5-C6-C7 -14°; C6-C7-S8-C9 114°	4.09

**C=C[C@@H](Br)N/C=C\[S@@](C)=O**

conformer	shape	relative energy (kcal/mol)
1	C1-C2-C3-Br4 -129°; C2-C3-N5-C6 165°; C3-N5-C6-C7 155°; C6-C7-S8-C9 -89°; hydrogen bond N5-H···O10 1.89 Å	0.00
2	C1-C2-C3-Br4 105°; C2-C3-N5-C6 168°; C3-N5-C6-C7 153°; C6-C7-S8-C9 -89°; hydrogen bond N5-H···O10 1.89 Å	0.88
3	C1-C2-C3-Br4 -138°; C2-C3-N5-C6 -63°; C3-N5-C6-C7 -165°; C6-C7-S8-C9 -93°; hydrogen bond N5-H···O10 1.88 Å	1.35

**C[S@@](=O)[C@@H]1COC(=O)[C@@H]1S(C)(=O)=O**

conformer	shape	relative energy (kcal/mol)
1	C1-S2-C4-C5 -168°; C7-C9-S10-C11 62°	0.00
2	C1-S2-C4-C5 -155°; C7-C9-S10-C11 58°	1.50
3	C1-S2-C4-C5 -164°; C7-C9-S10-C11 -56°	4.01
4	C1-S2-C4-C5 -76°; C7-C9-S10-C11 -40°	4.14
5	C1-S2-C4-C5 -83°; C7-C9-S10-C11 66°	4.57

**C[S@@](=O)[C@H]1COC(=O)[C@@H]1S(C)(=O)=O**

conformer	shape	relative energy (kcal/mol)
1	C1-S2-C4-C5 169°; C7-C9-S10-C11 64°	0.00
2	C1-S2-C4-C5 -58°; C7-C9-S10-C11 64°	1.51
3	C1-S2-C4-C5 90°; C7-C9-S10-C11 68°	1.94